Computed conformers (gas phase, atoms numbered as in the SMILES, hydrogens last, ±0.1 kcal/mol)

C=C/C=C/[C@]1(NN)O[C@](NC)(OC)CC[C@H]1CCOC:

conformer	shape	ΔE (kcal/mol)
1	C1-C2-C3-C4 180°; C3-C4-C5-N6 -26°; C4-C5-N6-N7 -64°; C5-N6-N7-H27 88°; O8-C9-N10-C11 -72°; C4 on C5 equatorial; N6 on C5 axial; N10 on C9 axial; O12 on C9 equatorial; C17 on C16 equatorial	0.00
2	C1-C2-C3-C4 -180°; C3-C4-C5-N6 -20°; C4-C5-N6-N7 -72°; C5-N6-N7-H27 -26°; O8-C9-N10-C11 73°; hydrogen bond N7-H···O8 2.21 Å	0.96
3	C1-C2-C3-C4 -33°; C3-C4-C5-N6 135°; C4-C5-N6-N7 -64°; C5-N6-N7-H27 92°; O8-C9-N10-C11 -175°; C4 on C5 equatorial; N6 on C5 axial; N10 on C9 axial; O12 on C9 equatorial; C17 on C16 equatorial; hydrogen bond N6-H···N10 2.28 Å	1.10
4	C1-C2-C3-C4 -35°; C3-C4-C5-N6 -25°; C4-C5-N6-N7 -66°; C5-N6-N7-H27 94°; O8-C9-N10-C11 -174°; C4 on C5 equatorial; N6 on C5 axial; N10 on C9 axial; O12 on C9 equatorial; C17 on C16 equatorial; hydrogen bond N7-H···O8 2.26 Å	1.42
5	C1-C2-C3-C4 180°; C3-C4-C5-N6 128°; C4-C5-N6-N7 45°; C5-N6-N7-H27 151°; O8-C9-N10-C11 -51°	4.28

C=C/C=C/[C@]1(NN)O[C@@](NC)(OC)CC[C@H]1CCOC:

conformer	shape	ΔE (kcal/mol)
1	C1-C2-C3-C4 179°; C3-C4-C5-N6 -7°; C4-C5-N6-N7 -68°; C5-N6-N7-H27 -79°; O8-C9-N10-C11 53°; C4 on C5 equatorial; N6 on C5 axial; N10 on C9 equatorial; O12 on C9 axial; C17 on C16 equatorial; hydrogen bond N7-H···O12 2.29 Å	0.00
2	C1-C2-C3-C4 179°; C3-C4-C5-N6 -10°; C4-C5-N6-N7 173°; C5-N6-N7-H27 78°; O8-C9-N10-C11 -63°; C4 on C5 equatorial; N6 on C5 axial; N10 on C9 equatorial; O12 on C9 axial; C17 on C16 equatorial; hydrogen bond N7-H···O12 2.08 Å	2.31
3	C1-C2-C3-C4 178°; C3-C4-C5-N6 -4°; C4-C5-N6-N7 -61°; C5-N6-N7-H27 -96°; O8-C9-N10-C11 -66°; C4 on C5 equatorial; N6 on C5 axial; N10 on C9 equatorial; O12 on C9 axial; C17 on C16 equatorial	2.66
4	C1-C2-C3-C4 180°; C3-C4-C5-N6 105°; C4-C5-N6-N7 -56°; C5-N6-N7-H27 36°; O8-C9-N10-C11 -66°; hydrogen bond N7-H···O12 2.12 Å	3.71
5	C1-C2-C3-C4 -178°; C3-C4-C5-N6 37°; C4-C5-N6-N7 56°; C5-N6-N7-H27 162°; O8-C9-N10-C11 172°; C4 on C5 axial; N6 on C5 equatorial; N10 on C9 axial; O12 on C9 equatorial; C17 on C16 axial	3.87

C=C/C=C\[C@]1(NN)O[C@](NC)(OC)CC[C@H]1CCOC:

conformer	shape	ΔE (kcal/mol)
1	C1-C2-C3-C4 178°; C3-C4-C5-N6 161°; C4-C5-N6-N7 -64°; C5-N6-N7-H27 -14°; O8-C9-N10-C11 -165°; C4 on C5 equatorial; N6 on C5 axial; N10 on C9 axial; O12 on C9 equatorial; C17 on C16 equatorial; hydrogen bond N6-H···N10 2.29 Å	0.00
2	C1-C2-C3-C4 178°; C3-C4-C5-N6 -27°; C4-C5-N6-N7 -63°; C5-N6-N7-H27 97°; O8-C9-N10-C11 -169°; C4 on C5 equatorial; N6 on C5 axial; N10 on C9 axial; O12 on C9 equatorial; C17 on C16 equatorial; hydrogen bond N6-H···N10 2.28 Å	0.17
3	C1-C2-C3-C4 178°; C3-C4-C5-N6 -28°; C4-C5-N6-N7 -63°; C5-N6-N7-H27 -16°; O8-C9-N10-C11 -167°; C4 on C5 equatorial; N6 on C5 axial; N10 on C9 axial; O12 on C9 equatorial; C17 on C16 equatorial; hydrogen bond N6-H···N10 2.26 Å	0.62
4	C1-C2-C3-C4 177°; C3-C4-C5-N6 -26°; C4-C5-N6-N7 -67°; C5-N6-N7-H27 89°; O8-C9-N10-C11 176°; hydrogen bond N7-H···O8 2.25 Å	2.31
5	C1-C2-C3-C4 -179°; C3-C4-C5-N6 -27°; C4-C5-N6-N7 -57°; C5-N6-N7-H27 -84°; O8-C9-N10-C11 -173°; C4 on C5 equatorial; N6 on C5 axial; N10 on C9 axial; O12 on C9 equatorial; C17 on C16 equatorial	3.05